**Conformers (computed, isolated molecules, atoms numbered as in the SMILES, hydrogens last, ±0.4 kJ/mol)**

O=[N+]([O-])[C@H]1CCC[C@@H]2CCC[C@H]2[C@H]1S(=O)(=O)[C@H]1CCCS1:

| conformer | shape | energy above the lowest (kJ/mol) |
| --- | --- | --- |
| 1 | O1-N2-C4-C5 7°; C12-C13-S14-O15 -20°; C13-S14-C17-C18 59° | 0.0 |
| 2 | O1-N2-C4-C5 -2°; C12-C13-S14-O15 -10°; C13-S14-C17-C18 -87° | 4.9 |
| 3 | O1-N2-C4-C5 -146°; C12-C13-S14-O15 55°; C13-S14-C17-C18 -175° | 7.1 |
| 4 | O1-N2-C4-C5 38°; C12-C13-S14-O15 80°; C13-S14-C17-C18 167° | 9.7 |
| 5 | O1-N2-C4-C5 -141°; C12-C13-S14-O15 -167°; C13-S14-C17-C18 85° | 11.8 |

CC(=O)c1nnc([C@H](CCN)c2cscn2)c(C)n1:

| conformer | shape | energy above the lowest (kJ/mol) |
| --- | --- | --- |
| 1 | C1-C2-C4-N5 4°; N6-C7-C8-C9 32°; C7-C8-C9-C10 180°; C8-C9-C10-N11 -54°; C9-C10-N11-H28 -160° | 0.0 |
| 2 | C1-C2-C4-N5 -2°; N6-C7-C8-C9 44°; C7-C8-C9-C10 57°; C8-C9-C10-N11 51°; C9-C10-N11-H28 -177° | 0.5 |
| 3 | C1-C2-C4-N5 -6°; N6-C7-C8-C9 -101°; C7-C8-C9-C10 165°; C8-C9-C10-N11 -60°; C9-C10-N11-H28 174° | 11.1 |
| 4 | C1-C2-C4-N5 177°; N6-C7-C8-C9 36°; C7-C8-C9-C10 64°; C8-C9-C10-N11 180°; C9-C10-N11-H28 -177° | 13.2 |
| 5 | C1-C2-C4-N5 6°; N6-C7-C8-C9 3°; C7-C8-C9-C10 -76°; C8-C9-C10-N11 175°; C9-C10-N11-H28 55° | 15.4 |

c1ccc(CNc2ccc3c(c2)nnc2cscc23)nc1:

| conformer | shape | energy above the lowest (kJ/mol) |
| --- | --- | --- |
| 1 | C3-C4-C5-N6 166°; C4-C5-N6-C7 164°; C5-N6-C7-C8 -165°; hydrogen bond N6-H···N20 2.13 Å | 0.0 |
| 2 | C3-C4-C5-N6 127°; C4-C5-N6-C7 -64°; C5-N6-C7-C8 159° | 2.8 |
| 3 | C3-C4-C5-N6 155°; C4-C5-N6-C7 166°; C5-N6-C7-C8 19°; hydrogen bond N6-H···N20 2.15 Å | 4.7 |
| 4 | C3-C4-C5-N6 -17°; C4-C5-N6-C7 -81°; C5-N6-C7-C8 16° | 5.4 |

N#C[C@](O)(CCF)c1ccc(N)cc1:

| conformer | shape | energy above the lowest (kJ/mol) |
| --- | --- | --- |
| 1 | C2-C3-O4-H15 -76°; C2-C3-C5-C6 53°; C3-C5-C6-F7 60°; C2-C3-C8-C9 43°; C10-C11-N12-H22 -157° | 0.0 |
| 2 | C2-C3-O4-H15 71°; C2-C3-C5-C6 60°; C3-C5-C6-F7 -179°; C2-C3-C8-C9 18°; C10-C11-N12-H22 -157° | 3.9 |
| 3 | C2-C3-O4-H15 70°; C2-C3-C5-C6 -62°; C3-C5-C6-F7 179°; C2-C3-C8-C9 -168°; C10-C11-N12-H22 26° | 5.1 |
| 4 | C2-C3-O4-H15 63°; C2-C3-C5-C6 180°; C3-C5-C6-F7 -179°; C2-C3-C8-C9 38°; C10-C11-N12-H22 -157° | 7.7 |
| 5 | C2-C3-O4-H15 64°; C2-C3-C5-C6 63°; C3-C5-C6-F7 -73°; C2-C3-C8-C9 22°; C10-C11-N12-H22 -156° | 8.4 |

CC/C=C(\O)Cc1ccc(C)cc1:

| conformer | shape | energy above the lowest (kJ/mol) |
| --- | --- | --- |
| 1 | C1-C2-C3-C4 123°; C3-C4-O5-H20 -160°; C3-C4-C6-C7 127°; C4-C6-C7-C8 -68° | 0.0 |
| 2 | C1-C2-C3-C4 -119°; C3-C4-O5-H20 160°; C3-C4-C6-C7 -126°; C4-C6-C7-C8 -115° | 0.1 |
| 3 | C1-C2-C3-C4 115°; C3-C4-O5-H20 161°; C3-C4-C6-C7 -126°; C4-C6-C7-C8 60° | 0.6 |
| 4 | C1-C2-C3-C4 -106°; C3-C4-O5-H20 0°; C3-C4-C6-C7 -1°; C4-C6-C7-C8 -89° | 1.1 |
| 5 | C1-C2-C3-C4 105°; C3-C4-O5-H20 -3°; C3-C4-C6-C7 112°; C4-C6-C7-C8 -75° | 3.3 |

CC[C@H]1Nc2[nH]c(O)nc2[C@H]2C[C@H](N)CN[C@@]2(/C=N\O)S1:

| conformer | shape | energy above the lowest (kJ/mol) |
| --- | --- | --- |
| 1 | C1-C2-C3-N4 64°; N6-C7-O8-H30 180°; C12-C13-N14-H35 172°; N16-C17-C18-N19 -56°; C18-N19-O20-H41 -179°; C10 on C11 equatorial; N14 on C13 axial; C18 on C17 equatorial; S21 on C17 axial; hydrogen bond N16-H···O20 2.10 Å | 0.0 |
| 2 | C1-C2-C3-N4 170°; N6-C7-O8-H30 180°; C12-C13-N14-H35 58°; N16-C17-C18-N19 -56°; C18-N19-O20-H41 -180°; C10 on C11 equatorial; N14 on C13 axial; C18 on C17 equatorial; S21 on C17 axial; hydrogen bond N16-H···O20 2.10 Å | 0.4 |
| 3 | C1-C2-C3-N4 -62°; N6-C7-O8-H30 180°; C12-C13-N14-H35 57°; N16-C17-C18-N19 -56°; C18-N19-O20-H41 -180°; C10 on C11 equatorial; N14 on C13 axial; C18 on C17 equatorial; S21 on C17 axial; hydrogen bond N16-H···O20 2.09 Å | 2.4 |
| 4 | C1-C2-C3-N4 166°; N6-C7-O8-H30 -179°; C12-C13-N14-H35 -179°; N16-C17-C18-N19 46°; C18-N19-O20-H41 -179°; hydrogen bond N16-H···O20 2.09 Å | 4.8 |